**Enthalpies of homolysis (computed, gas phase, 298.15 K, machine-learned potential, ±2 kJ/mol)**

COc1cc(CN)n[nH]1

bond	radicals formed	enthalpy of homolysis (kJ/mol)
C-H	COc1[c]c(CN)n[nH]1 + hydrogen atom, [H]	505
C-O	methoxy radical, C[O] + NCc1c[c][nH]n1	448
C-C	COc1c[c]n[nH]1 + [CH2]N	421
N-H	COc1cc(C[NH])n[nH]1 + hydrogen atom, [H]	420
C-H	[CH2]Oc1cc(CN)n[nH]1 + hydrogen atom, [H]	414
N-H	COC1=CC(CN)=N[N]1 + hydrogen atom, [H]	393
C-H	COc1cc([CH]N)n[nH]1 + hydrogen atom, [H]	340
C-N	[CH2]c1cc(OC)[nH]n1 + amino radical, [NH2]	314
C-O	methyl radical, [CH3] + NCc1cc([O])[nH]n1	229

COc1cc(CO)[nH]n1

bond	radicals formed	enthalpy of homolysis (kJ/mol)
C-H	COc1[c]c(CO)[nH]n1 + hydrogen atom, [H]	509
C-O	methoxy radical, C[O] + OCc1c[c]n[nH]1	451
C-C	COc1c[c][nH]n1 + [CH2]O	447
O-H	COc1cc(C[O])[nH]n1 + hydrogen atom, [H]	441
C-H	[CH2]Oc1cc(CO)[nH]n1 + hydrogen atom, [H]	412
N-H	COC1=N[N]C(CO)=C1 + hydrogen atom, [H]	407
C-H	COc1cc([CH]O)[nH]n1 + hydrogen atom, [H]	354
C-O	[CH2]c1cc(OC)n[nH]1 + hydroxyl radical, [OH]	341
C-O	methyl radical, [CH3] + [O]c1cc(CO)[nH]n1	272

COc1cc(Cc2ccccc2)n[nH]1

bond	radicals formed	enthalpy of homolysis (kJ/mol)
C-H	COc1[c]c(Cc2ccccc2)n[nH]1 + hydrogen atom, [H]	506
C-H	COc1cc(Cc2cc[c]cc2)n[nH]1 + hydrogen atom, [H]	472
C-H	COc1cc(Cc2[c]cccc2)n[nH]1 + hydrogen atom, [H]	471
C-H	COc1cc(Cc2c[c]ccc2)n[nH]1 + hydrogen atom, [H]	470
C-O	methoxy radical, C[O] + [c]1cc(Cc2ccccc2)n[nH]1	449
C-H	[CH2]Oc1cc(Cc2ccccc2)n[nH]1 + hydrogen atom, [H]	414
C-C	COc1c[c]n[nH]1 + benzyl radical, [CH2]c1ccccc1	403
N-H	COC1=CC(Cc2ccccc2)=N[N]1 + hydrogen atom, [H]	397
C-C	[CH2]c1cc(OC)[nH]n1 + phenyl radical, [c]1ccccc1	388
C-H	COc1cc([CH]c2ccccc2)n[nH]1 + hydrogen atom, [H]	348
C-O	methyl radical, [CH3] + [O]c1cc(Cc2ccccc2)n[nH]1	231

COc1cc(OC(C)=O)n[nH]1

bond	radicals formed	enthalpy of homolysis (kJ/mol)
C-H	COc1[c]c(OC(C)=O)n[nH]1 + hydrogen atom, [H]	507
C-O	methoxy radical, C[O] + CC(=O)Oc1c[c][nH]n1	451
C-O	COc1c[c]n[nH]1 + CC([O])=O	434
C-H	[CH2]Oc1cc(OC(C)=O)n[nH]1 + hydrogen atom, [H]	415
C-H	[CH2]C(=O)Oc1cc(OC)[nH]n1 + hydrogen atom, [H]	411
C-C	COc1cc(O[C]=O)n[nH]1 + methyl radical, [CH3]	393
N-H	COC1=CC(OC(C)=O)=N[N]1 + hydrogen atom, [H]	389
C-O	COc1cc([O])n[nH]1 + acetyl radical, C[C]=O	302
C-O	methyl radical, [CH3] + CC(=O)Oc1cc([O])[nH]n1	230

COc1cc(OC)[nH]n1

bond	radicals formed	enthalpy of homolysis (kJ/mol)
C-H	COc1[c]c(OC)[nH]n1 + hydrogen atom, [H]	511
C-O	methoxy radical, C[O] + COc1c[c]n[nH]1	450
C-O	COc1c[c][nH]n1 + methoxy radical, C[O]	450
C-H	[CH2]Oc1cc(OC)n[nH]1 + hydrogen atom, [H]	414
C-H	[CH2]Oc1cc(OC)[nH]n1 + hydrogen atom, [H]	412
N-H	COC1=CC(OC)=N[N]1 + hydrogen atom, [H]	384
C-O	methyl radical, [CH3] + COc1cc([O])n[nH]1	264
C-O	COc1cc([O])[nH]n1 + methyl radical, [CH3]	231

COc1cc(S(C)(=O)=O)[nH]n1

bond	radicals formed	enthalpy of homolysis (kJ/mol)
C-H	COc1[c]c(S(C)(=O)=O)[nH]n1 + hydrogen atom, [H]	514
C-O	methoxy radical, C[O] + CS(=O)(=O)c1c[c]n[nH]1	454
C-H	[CH2]S(=O)(=O)c1cc(OC)n[nH]1 + hydrogen atom, [H]	436
N-H	COC1=N[N]C(S(C)(=O)=O)=C1 + hydrogen atom, [H]	415
C-H	[CH2]Oc1cc(S(C)(=O)=O)[nH]n1 + hydrogen atom, [H]	415
C-S	COc1c[c][nH]n1 + C[S](=O)=O	364
C-S	COc1cc([S](=O)=O)[nH]n1 + methyl radical, [CH3]	307
C-O	methyl radical, [CH3] + CS(=O)(=O)c1cc([O])n[nH]1	284

COc1cc(S(C)=O)n[nH]1

bond	radicals formed	enthalpy of homolysis (kJ/mol)
C-H	COc1[c]c(S(C)=O)n[nH]1 + hydrogen atom, [H]	515
C-O	methoxy radical, C[O] + CS(=O)c1c[c][nH]n1	453
C-H	[CH2]S(=O)c1cc(OC)[nH]n1 + hydrogen atom, [H]	429
C-H	[CH2]Oc1cc(S(C)=O)n[nH]1 + hydrogen atom, [H]	417
N-H	COC1=CC(S(C)=O)=N[N]1 + hydrogen atom, [H]	398
C-S	COc1c[c]n[nH]1 + C[S]=O	287
C-O	methyl radical, [CH3] + CS(=O)c1cc([O])[nH]n1	239
C-S	COc1cc([S]=O)n[nH]1 + methyl radical, [CH3]	216

COc1cc(S)[nH]n1

bond	radicals formed	enthalpy of homolysis (kJ/mol)
C-H	COc1[c]c(S)[nH]n1 + hydrogen atom, [H]	512
C-O	methoxy radical, C[O] + Sc1c[c]n[nH]1	450
C-H	[CH2]Oc1cc(S)[nH]n1 + hydrogen atom, [H]	413
C-S	COc1c[c][nH]n1 + sulfanyl radical, [SH]	394
N-H	COC1=N[N]C(S)=C1 + hydrogen atom, [H]	391
S-H	COc1cc([S])[nH]n1 + hydrogen atom, [H]	318
C-O	methyl radical, [CH3] + [O]c1cc(S)[nH]n1	276